**Bond lengths and angles (computed, gas phase, atoms numbered as in the SMILES, hydrogens last)**

OCc1cccc(/C=C\[C@@H]2CO2)c1

bond: length (Å)
O1-C2: 1.419
C2-C3: 1.506
C3:C4: 1.395
C4:C5: 1.388
C5:C6: 1.390
C6:C7: 1.396
C7-C8: 1.472
C8=C9: 1.340
C9-C10: 1.474
C10-C11: 1.463
C11-O12: 1.426
C7:C13: 1.400
C13:C3: 1.391
O12-C10: 1.444
O1-H14: 0.959
C2-H15: 1.093
C2-H16: 1.089
C4-H17: 1.081
C5-H18: 1.081
C6-H19: 1.082
C8-H20: 1.084
C9-H21: 1.083
C10-H22: 1.082
C11-H23: 1.082
C11-H24: 1.083
C13-H25: 1.083

angle: value (degrees)
O1-C2-C3: 113.0
C2-C3-C4: 120.2
C2-C3-C13: 120.4
C4-C3-C13: 119.4
C3-C4-C5: 120.0
C4-C5-C6: 120.2
C5-C6-C7: 120.6
C6-C7-C8: 119.4
C6-C7-C13: 118.5
C8-C7-C13: 122.0
C7-C8-C9: 126.9
C8-C9-C10: 125.3
C9-C10-C11: 120.8
C9-C10-O12: 116.0

NC[C@H]1C=C[C@@H](C(=O)O)C=C1

bond: length (Å)
N1-C2: 1.450
C2-C3: 1.551
C3-C4: 1.496
C4=C5: 1.332
C5-C6: 1.508
C6-C7: 1.518
C7=O8: 1.202
C7-O9: 1.349
C6-C10: 1.498
C10=C11: 1.331
C11-C3: 1.496
N1-H12: 1.014
N1-H13: 1.012
C2-H14: 1.091
C2-H15: 1.091
C3-H16: 1.096
C4-H17: 1.084
C5-H18: 1.082
C6-H19: 1.094
O9-H20: 0.966
C10-H21: 1.082
C11-H22: 1.084

angle: value (degrees)
N1-C2-C3: 115.9
C2-C3-C4: 110.5
C2-C3-C11: 110.0
C4-C3-C11: 111.8
C3-C4-C5: 123.9
C4-C5-C6: 122.6
C5-C6-C7: 108.5
C5-C6-C10: 112.7
C7-C6-C10: 110.9
C6-C7-O8: 126.1
C6-C7-O9: 111.2
O8-C7-O9: 122.7
C6-C10-C11: 122.9
C10-C11-C3: 123.8

C#CC[C@@H](Cc1ccc(N)cc1)C(=O)O

bond: length (Å)
C1#C2: 1.205
C2-C3: 1.461
C3-C4: 1.539
C4-C5: 1.529
C5-C6: 1.504
C6:C7: 1.394
C7:C8: 1.389
C8:C9: 1.395
C9-N10: 1.398
C9:C11: 1.396
C11:C12: 1.388
C4-C13: 1.511
C13=O14: 1.202
C13-O15: 1.352
C12:C6: 1.395
C1-H16: 1.061
C3-H17: 1.090
C3-H18: 1.089
C4-H19: 1.094
C5-H20: 1.090
C5-H21: 1.090
C7-H22: 1.083
C8-H23: 1.082
N10-H24: 1.006
N10-H25: 1.006
C11-H26: 1.083
C12-H27: 1.083
O15-H28: 0.965

angle: value (degrees)
C1-C2-C3: 178.0
C2-C3-C4: 112.3
C3-C4-C5: 112.9
C3-C4-C13: 110.5
C5-C4-C13: 110.6
C4-C5-C6: 112.0
C5-C6-C7: 121.4
C5-C6-C12: 120.9
C7-C6-C12: 117.7
C6-C7-C8: 121.4
C7-C8-C9: 120.5
C8-C9-N10: 120.7
C8-C9-C11: 118.6
N10-C9-C11: 120.6